Deprotonation enthalpies of O=C(O)c1ccc2c(Br)c[nH]c2c1, calculated (gas phase, 298.15 K, ±2 kJ/mol)

ion formed	atom	deprotonation enthalpy (kJ/mol)
O=C(O)c1ccc2c(Br)c[n-]c2c1	N	1392.7
O=C([O-])c1ccc2c(Br)c[nH]c2c1	O	1417.9